Bracelet cut from copper chloride, Cu14Cl14, calculated

Root-mean-square spreads of the atoms along three axes (Å): as cut 5.5 × 4.1 × 1.0, relaxed 4.7 × 1.8 × 1.5

Energy released: 17.5 eV, ±2%


Horse cut from silicon carbide, C29H70Si28, heated, 1.5 ps at each temperature

temperature (K),bonds left from before heating,pieces,outcome
300,100%,1,holds its shape
700,100%,1,holds its shape
1100,100%,1,holds its shape
1600,100%,1,holds its shape
2200,100%,1,holds its shape


Stick-man cut from gold, Au48

Root-mean-square spreads of the atoms along three axes (Å): as cut 7.1 × 3.0 × 1.2, relaxed 3.7 × 2.3 × 2.0

Energy released: 26.7 eV, error not measured